Tautomeric equilibria (calculated, gas phase, 298.15 K, ±0.018 eV)

tautomer A: tautomer B; ΔH (A to B) (eV); ΔG (A to B) (eV)
COCC=C(S)N(C)C: COCCC(=S)N(C)C; -0.697; -0.735